# Computed bond lengths and angles (isolated molecules, atoms numbered as in the SMILES, hydrogens last)

## O=C(CC1CCC1)SCBr

bond	length (Å)
O1=C2	1.203
C2-C3	1.504
C3-C4	1.523
C4-C5	1.544
C5-C6	1.545
C6-C7	1.545
C2-S8	1.793
S8-C9	1.779
C9-Br10	1.945
C7-C4	1.544

angle	value (degrees)
O1-C2-C3	124.5
O1-C2-S8	122.6
C3-C2-S8	112.8
C2-C3-C4	109.4
C3-C4-C5	118.3
C3-C4-C7	118.9
C5-C4-C7	88.3
C4-C5-C6	87.9
C5-C6-C7	88.3
C6-C7-C4	87.9
C2-S8-C9	98.5
S8-C9-Br10	113.4

## C=CC[C@H](O)CC(=O)CCC

bond	length (Å)
C1=C2	1.332
C2-C3	1.495
C3-C4	1.522
C4-O5	1.416
C4-C6	1.520
C6-C7	1.511
C7=O8	1.216
C7-C9	1.509
C9-C10	1.518
C10-C11	1.521

angle	value (degrees)
C1-C2-C3	124.6
C2-C3-C4	112.9
C3-C4-O5	106.8
C3-C4-C6	111.8
O5-C4-C6	110.9
C4-C6-C7	113.4
C6-C7-O8	121.7
C6-C7-C9	116.6
O8-C7-C9	121.7
C7-C9-C10	114.1
C9-C10-C11	111.7

## C[Si](C)(C)C#C[C@H](C(=O)c1nncs1)[C@H]1C[C@@H]1C=O

bond	length (Å)
C1-Si2	1.862
Si2-C3	1.863
Si2-C4	1.861
Si2-C5	1.838
C5#C6	1.215
C6-C7	1.463
C7-C8	1.530
C8=O9	1.208
C8-C10	1.486
C10:N11	1.304
N11:N12	1.362
N12:C13	1.305
C13:S14	1.710
C7-C15	1.511
C15-C16	1.484
C16-C17	1.514
C17-C18	1.477
C18=O19	1.211
S14:C10	1.719
C17-C15	1.512

angle	value (degrees)
C1-Si2-C3	110.9
C1-Si2-C4	110.9
C1-Si2-C5	108.0
C3-Si2-C4	110.9
C3-Si2-C5	107.9
C4-Si2-C5	108.2
Si2-C5-C6	178.7
C5-C6-C7	177.7
C6-C7-C8	107.2
C6-C7-C15	113.6
C8-C7-C15	110.7
C7-C8-O9	123.6
C7-C8-C10	116.2
O9-C8-C10	120.2